Computed bond strengths (gas phase, 298.15 K, ±0.5 kcal/mol):

**CCC(O)C(=O)OCC(=O)OC**

bond,radicals formed,bond dissociation enthalpy (kcal/mol)
O-H,CCC([O])C(=O)OCC(=O)OC + [H] (hydrogen atom),110.9
C-O,CCC(O)[C]=O + COC(=O)C[O],103.5
C-H,[CH2]CC(O)C(=O)OCC(=O)OC + [H] (hydrogen atom),101.9
C-O,CCC(O)C(=O)OC[C]=O + C[O] (methoxy radical),100.9
C-H,C[CH]C(O)C(=O)OCC(=O)OC + [H] (hydrogen atom),100.8
C-H,[CH2]OC(=O)COC(=O)C(O)CC + [H] (hydrogen atom),100.5
C-H,CCC(O)C(=O)O[CH]C(=O)OC + [H] (hydrogen atom),94.5
C-C,CC[CH]O + COC(=O)CO[C]=O,92.9
C-C,[CH3] (methyl radical) + [CH2]C(O)C(=O)OCC(=O)OC,91.7
C-C,[CH2]OC(=O)C(O)CC + CO[C]=O,91.6
C-O,CC[CH]C(=O)OCC(=O)OC + [OH] (hydroxyl radical),90.5
C-O,CCC(O)C(=O)OCC([O])=O + [CH3] (methyl radical),90.4
C-O,CCC(O)C([O])=O + [CH2]C(=O)OC,85.8
C-H,CC[C](O)C(=O)OCC(=O)OC + [H] (hydrogen atom),84.8
C-C,[CH2]C (ethyl radical) + COC(=O)COC(=O)[CH]O,76.2

**CCC(O)C(=O)OCC(C)(C)C**

bond,radicals formed,bond dissociation enthalpy (kcal/mol)
O-H,CCC([O])C(=O)OCC(C)(C)C + [H] (hydrogen atom),110.2
C-H,[CH2]C(C)(C)COC(=O)C(O)CC + [H] (hydrogen atom),102.8
C-H,[CH2]CC(O)C(=O)OCC(C)(C)C + [H] (hydrogen atom),101.6
C-O,CCC(O)[C]=O + CC(C)(C)C[O],101.5
C-H,C[CH]C(O)C(=O)OCC(C)(C)C + [H] (hydrogen atom),100.3
C-H,CCC(O)C(=O)O[CH]C(C)(C)C + [H] (hydrogen atom),99.3
C-O,CCC(O)C([O])=O + [CH2]C(C)(C)C,93.7
C-C,[CH3] (methyl radical) + [CH2]C(O)C(=O)OCC(C)(C)C,91.4
C-O,CC[CH]C(=O)OCC(C)(C)C + [OH] (hydroxyl radical),91.3
C-C,CC[CH]O + CC(C)(C)CO[C]=O,91.3
C-C,[CH2]OC(=O)C(O)CC + C[C](C)C (tert-butyl radical),88.6
C-C,CCC(O)C(=O)OC[C](C)C + [CH3] (methyl radical),87.5
C-H,CC[C](O)C(=O)OCC(C)(C)C + [H] (hydrogen atom),83.2
C-C,[CH2]C (ethyl radical) + CC(C)(C)COC(=O)[CH]O,76.2

**CCC(O)C(=O)OCC(C)C**

bond,radicals formed,bond dissociation enthalpy (kcal/mol)
O-H,CCC([O])C(=O)OCC(C)C + [H] (hydrogen atom),110.6
C-H,[CH2]CC(O)C(=O)OCC(C)C + [H] (hydrogen atom),102.1
C-O,CCC(O)[C]=O + CC(C)C[O],101.7
C-H,[CH2]C(C)COC(=O)C(O)CC + [H] (hydrogen atom),101.6
C-H,C[CH]C(O)C(=O)OCC(C)C + [H] (hydrogen atom),99.9
C-H,CCC(O)C(=O)O[CH]C(C)C + [H] (hydrogen atom),98.7
C-H,CCC(O)C(=O)OC[C](C)C + [H] (hydrogen atom),96.6
C-O,CCC(O)C([O])=O + [CH2]C(C)C,92.9
C-C,[CH3] (methyl radical) + [CH2]C(O)C(=O)OCC(C)C,91.2
C-C,CC[CH]O + CC(C)CO[C]=O,91.0
C-O,CC[CH]C(=O)OCC(C)C + [OH] (hydroxyl radical),90.8
C-C,C[CH]COC(=O)C(O)CC + [CH3] (methyl radical),89.3
C-C,[CH2]OC(=O)C(O)CC + C[CH]C (isopropyl radical),89.2
C-H,CC[C](O)C(=O)OCC(C)C + [H] (hydrogen atom),83.1
C-C,[CH2]C (ethyl radical) + CC(C)COC(=O)[CH]O,75.9

**CCC(O)C(=O)OCC(F)(F)F**

bond,radicals formed,bond dissociation enthalpy (kcal/mol)
C-F,CCC(O)C(=O)OC[C](F)F + [F] (fluorine atom),127.1
O-H,CCC([O])C(=O)OCC(F)(F)F + [H] (hydrogen atom),109.9
C-H,[CH2]CC(O)C(=O)OCC(F)(F)F + [H] (hydrogen atom),101.5
C-O,CCC(O)[C]=O + [O]CC(F)(F)F,100.8
C-H,C[CH]C(O)C(=O)OCC(F)(F)F + [H] (hydrogen atom),100.5
C-H,CCC(O)C(=O)O[CH]C(F)(F)F + [H] (hydrogen atom),100.4
C-C,[CH2]OC(=O)C(O)CC + F[C](F)F,96.3
C-C,CC[CH]O + O=[C]OCC(F)(F)F,92.3
C-C,[CH3] (methyl radical) + [CH2]C(O)C(=O)OCC(F)(F)F,91.5
C-O,CCC(O)C([O])=O + [CH2]C(F)(F)F,89.7
C-O,CC[CH]C(=O)OCC(F)(F)F + [OH] (hydroxyl radical),89.6
C-H,CC[C](O)C(=O)OCC(F)(F)F + [H] (hydrogen atom),82.5
C-C,[CH2]C (ethyl radical) + O=C([CH]O)OCC(F)(F)F,75.5

**CCC(O)C(=O)OCC(N)=O**

bond,radicals formed,bond dissociation enthalpy (kcal/mol)
N-H,CCC(O)C(=O)OCC([NH])=O + [H] (hydrogen atom),114.3
O-H,CCC([O])C(=O)OCC(N)=O + [H] (hydrogen atom),108.8
C-H,[CH2]CC(O)C(=O)OCC(N)=O + [H] (hydrogen atom),101.6
C-H,C[CH]C(O)C(=O)OCC(N)=O + [H] (hydrogen atom),100.3
C-N,CCC(O)C(=O)OC[C]=O + [NH2] (amino radical),99.9
C-O,CCC(O)[C]=O + NC(=O)C[O],99.1
C-H,CCC(O)C(=O)O[CH]C(N)=O + [H] (hydrogen atom),93.5
C-C,CC[CH]O + NC(=O)CO[C]=O,91.4
C-C,[CH3] (methyl radical) + [CH2]C(O)C(=O)OCC(N)=O,91.3
C-O,CC[CH]C(=O)OCC(N)=O + [OH] (hydroxyl radical),90.0
C-O,CCC(O)C([O])=O + [CH2]C(N)=O,87.0
C-C,[CH2]OC(=O)C(O)CC + N[C]=O,85.9
C-H,CC[C](O)C(=O)OCC(N)=O + [H] (hydrogen atom),82.7
C-C,[CH2]C (ethyl radical) + NC(=O)COC(=O)[CH]O,75.6

**CCC(O)C(=O)OCC1CC1**

bond,radicals formed,bond dissociation enthalpy (kcal/mol)
O-H,CCC([O])C(=O)OCC1CC1 + [H] (hydrogen atom),110.5
C-H,CCC(O)C(=O)OCC1[CH]C1 + [H] (hydrogen atom),109.0
C-H,CCC(O)C(=O)OC[C]1CC1 + [H] (hydrogen atom),107.4
C-H,[CH2]CC(O)C(=O)OCC1CC1 + [H] (hydrogen atom),101.9
C-O,CCC(O)[C]=O + [O]CC1CC1,101.9
C-H,C[CH]C(O)C(=O)OCC1CC1 + [H] (hydrogen atom),100.7
C-C,[CH2]OC(=O)C(O)CC + [CH]1CC1,99.9
C-H,CCC(O)C(=O)O[CH]C1CC1 + [H] (hydrogen atom),97.0
C-C,[CH3] (methyl radical) + [CH2]C(O)C(=O)OCC1CC1,91.5
C-C,CC[CH]O + O=[C]OCC1CC1,91.3
C-O,CC[CH]C(=O)OCC1CC1 + [OH] (hydroxyl radical),91.2
C-O,CCC(O)C([O])=O + [CH2]C1CC1,90.1
C-H,CC[C](O)C(=O)OCC1CC1 + [H] (hydrogen atom),83.6
C-C,[CH2]C (ethyl radical) + O=C([CH]O)OCC1CC1,76.2

**CCC(O)C(=O)OCCN**

bond,radicals formed,bond dissociation enthalpy (kcal/mol)
O-H,CCC([O])C(=O)OCCN + [H] (hydrogen atom),110.5
C-O,CCC(O)[C]=O + NCC[O],101.5
C-H,[CH2]CC(O)C(=O)OCCN + [H] (hydrogen atom),101.3
N-H,CCC(O)C(=O)OCC[NH] + [H] (hydrogen atom),100.5
C-H,CCC(O)C(=O)O[CH]CN + [H] (hydrogen atom),100.4
C-H,C[CH]C(O)C(=O)OCCN + [H] (hydrogen atom),100.0
C-O,CCC(O)C([O])=O + [CH2]CN,92.9
C-C,[CH3] (methyl radical) + [CH2]C(O)C(=O)OCCN,91.3
C-H,CCC(O)C(=O)OC[CH]N + [H] (hydrogen atom),91.0
C-C,CC[CH]O + NCCO[C]=O,90.9
C-O,CC[CH]C(=O)OCCN + [OH] (hydroxyl radical),90.6
C-N,[CH2]COC(=O)C(O)CC + [NH2] (amino radical),87.1
C-C,[CH2]OC(=O)C(O)CC + [CH2]N,83.4
C-H,CC[C](O)C(=O)OCCN + [H] (hydrogen atom),83.3
C-C,[CH2]C (ethyl radical) + NCCOC(=O)[CH]O,75.8

**CCC(O)C(=O)OCCc1ccccc1**

bond,radicals formed,bond dissociation enthalpy (kcal/mol)
C-H,CCC(O)C(=O)OCCc1cc[c]cc1 + [H] (hydrogen atom),113.0
C-H,CCC(O)C(=O)OCCc1[c]cccc1 + [H] (hydrogen atom),112.8
C-H,CCC(O)C(=O)OCCc1c[c]ccc1 + [H] (hydrogen atom),112.7
O-H,CCC([O])C(=O)OCCc1ccccc1 + [H] (hydrogen atom),110.8
C-C,[CH2]COC(=O)C(O)CC + [c]1ccccc1 (phenyl radical),105.1
C-O,CCC(O)[C]=O + [O]CCc1ccccc1,102.9
C-H,[CH2]CC(O)C(=O)OCCc1ccccc1 + [H] (hydrogen atom),101.7
C-H,C[CH]C(O)C(=O)OCCc1ccccc1 + [H] (hydrogen atom),100.5
C-H,CCC(O)C(=O)O[CH]Cc1ccccc1 + [H] (hydrogen atom),98.9
C-O,CCC(O)C([O])=O + [CH2]Cc1ccccc1,94.1
C-C,CC[CH]O + O=[C]OCCc1ccccc1,92.2
C-C,[CH3] (methyl radical) + [CH2]C(O)C(=O)OCCc1ccccc1,92.1
C-O,CC[CH]C(=O)OCCc1ccccc1 + [OH] (hydroxyl radical),91.6
C-H,CCC(O)C(=O)OC[CH]c1ccccc1 + [H] (hydrogen atom),89.1
C-H,CC[C](O)C(=O)OCCc1ccccc1 + [H] (hydrogen atom),84.1
C-C,[CH2]OC(=O)C(O)CC + [CH2]c1ccccc1 (benzyl radical),79.6
C-C,[CH2]C (ethyl radical) + O=C([CH]O)OCCc1ccccc1,76.8